Effects of one substituent, computed (isolated molecules, 298.15 K, ±0.02 eV)

Bond dissociation enthalpy:

substituent: molecule; product; bond dissociation enthalpy (eV)
4-methoxyphenyl: COc1ccc(CC(=O)NCC2CO2)cc1; COc1ccc(CC(=O)N[CH]C2CO2)cc1 + [H]; 3.918
chloromethyl: O=C(CCCl)NCC1CO1; O=C(CCCl)N[CH]C1CO1 + [H]; 3.921
trimethylsilyl: C[Si](C)(C)CC(=O)NCC1CO1; C[Si](C)(C)CC(=O)N[CH]C1CO1 + [H]; 3.921
4-methylphenyl: Cc1ccc(CC(=O)NCC2CO2)cc1; Cc1ccc(CC(=O)N[CH]C2CO2)cc1 + [H]; 3.923
methylthio: CSCC(=O)NCC1CO1; CSCC(=O)N[CH]C1CO1 + [H]; 3.932
H: CC(=O)NCC1CO1; CC(=O)N[CH]C1CO1 + [H]; 3.935
methoxymethyl: COCCC(=O)NCC1CO1; COCCC(=O)N[CH]C1CO1 + [H]; 3.943

Deprotonation enthalpy:

substituent: molecule; product; deprotonation enthalpy (eV)
nitro: CCNC(=O)N[N+](=O)[O-]; CCNC(=O)[N-][N+](=O)[O-]; 14.345
cyanomethyl: CCNC(=O)NCC#N; CCNC(=O)[N-]CC#N; 14.970
formyl: CCNC(=O)NC=O; CCNC(=O)[N-]C=O; 15.010
hydroxymethyl: CCNC(=O)NCO; CCNC(=O)[N-]CO; 15.414
methoxymethyl: CCNC(=O)NCOC; CCNC(=O)[N-]COC; 15.505
ethyl: CCNC(=O)NCC; CC[N-]C(=O)NCC; 15.660
methyl: CCNC(=O)NC; CCNC(=O)[N-]C; 15.702
H: CCNC(N)=O; CCNC([NH-])=O; 15.731

Esterification with methanol with CO:

substituent: molecule; product; reaction enthalpy (eV)
methylsulfonyl: CS(=O)(=O)N(C(=O)O)[N+](=O)[O-]; COC(=O)N([N+](=O)[O-])S(C)(=O)=O + O; -0.199
phenoxy: O=C(O)N(Oc1ccccc1)[N+](=O)[O-]; COC(=O)N(Oc1ccccc1)[N+](=O)[O-] + O; -0.182
silyl: O=C(O)N([SiH3])[N+](=O)[O-]; COC(=O)N([SiH3])[N+](=O)[O-] + O; -0.089
hydroxymethyl: O=C(O)N(CO)[N+](=O)[O-]; COC(=O)N(CO)[N+](=O)[O-] + O; -0.088
propynyl: CC#CN(C(=O)O)[N+](=O)[O-]; CC#CN(C(=O)OC)[N+](=O)[O-] + O; -0.087
4-chlorophenyl: O=C(O)N(c1ccc(Cl)cc1)[N+](=O)[O-]; COC(=O)N(c1ccc(Cl)cc1)[N+](=O)[O-] + O; -0.073
methoxymethyl: COCN(C(=O)O)[N+](=O)[O-]; COCN(C(=O)OC)[N+](=O)[O-] + O; -0.066
benzyl: O=C(O)N(Cc1ccccc1)[N+](=O)[O-]; COC(=O)N(Cc1ccccc1)[N+](=O)[O-] + O; -0.022